# Bond strengths, calculated (gas phase, 298.15 K, ±0.02 eV)

## C[N+](C)([O-])CCCF

| bond | radicals formed | bond dissociation enthalpy (eV) |
| --- | --- | --- |
| C-C | [CH2][N+](C)(C)[O-] + [CH2]CF | 3.984 |
| C-C | [CH2]C[N+](C)(C)[O-] + [CH2]F | 4.002 |
| C-H | C[N+](C)([O-])C[CH]CF + [H] | 4.283 |
| C-H | C[N+](C)([O-])CC[CH]F + [H] | 4.344 |
| C-H | C[N+](C)([O-])[CH]CCF + [H] | 4.349 |
| C-H | [CH2][N+](C)([O-])CCCF + [H] | 4.421 |
| C-F | [CH2]CC[N+](C)(C)[O-] + [F] | 4.922 |

## C[N+](C)([O-])CCCN

| bond | radicals formed | bond dissociation enthalpy (eV) |
| --- | --- | --- |
| C-C | [CH2]C[N+](C)(C)[O-] + [CH2]N | 3.658 |
| C-N | [CH2]CC[N+](C)(C)[O-] + [NH2] | 3.809 |
| C-H | C[N+](C)([O-])CC[CH]N + [H] | 3.952 |
| C-C | [CH2][N+](C)(C)[O-] + [CH2]CN | 4.035 |
| C-H | C[N+](C)([O-])C[CH]CN + [H] | 4.243 |
| C-H | C[N+](C)([O-])[CH]CCN + [H] | 4.328 |
| N-H | C[N+](C)([O-])CCC[NH] + [H] | 4.382 |
| C-H | [CH2][N+](C)([O-])CCCN + [H] | 4.423 |

## C[N+](C)([O-])CCCO

| bond | radicals formed | bond dissociation enthalpy (eV) |
| --- | --- | --- |
| C-H | C[N+](C)([O-])CC[CH]O + [H] | 4.038 |
| C-C | [CH2]C[N+](C)(C)[O-] + [CH2]O | 4.059 |
| C-C | [CH2][N+](C)(C)[O-] + [CH2]CO | 4.248 |
| C-H | C[N+](C)([O-])C[CH]CO + [H] | 4.251 |
| C-H | C[N+](C)([O-])[CH]CCO + [H] | 4.278 |
| C-O | [CH2]CC[N+](C)(C)[O-] + [OH] | 4.395 |
| C-H | [CH2][N+](C)([O-])CCCO + [H] | 4.465 |
| O-H | C[N+](C)([O-])CCC[O] + [H] | 4.825 |